Computed reaction thermochemistry (isolated molecules, 298.15 K, from a machine-learned potential, ±3 kJ/mol)

| reaction | reaction enthalpy (kJ/mol) | ΔG (kJ/mol) |
| --- | --- | --- |
| CSCNS(=O)(=O)c1ccccc1 + nitric acid, O[N+](=O)[O-] = CSCNS(=O)(=O)c1cccc([N+](=O)[O-])c1 + water, O | -118.2 | -111.1 |
| CSCNS(=O)(=O)c1ccccc1 + chlorine, ClCl = CSC(Cl)NS(=O)(=O)c1ccccc1 + hydrogen chloride, Cl | -113.3 | -110.4 |
| CSCNS(=O)(=O)c1ccccc1 + chlorine, ClCl = CSCNS(=O)(=O)c1ccc(Cl)cc1 + hydrogen chloride, Cl | -120.3 | -117.8 |
| CSCNS(=O)(=O)c1ccccc1 + chlorine, ClCl = O=S(=O)(NCSCCl)c1ccccc1 + hydrogen chloride, Cl | -114.8 | -109.4 |
| CSCNS(=O)(=O)c1ccccc1 + hydrogen peroxide, OO = CS(=O)CNS(=O)(=O)c1ccccc1 + water, O | -217.8 | -209.9 |
| CSCNS(=O)(=O)c1ccccc1 + chlorine, ClCl = CSCNS(=O)(=O)c1ccccc1Cl + hydrogen chloride, Cl | -111.7 | -107.7 |
| CSCNS(=O)(=O)c1ccccc1 + nitric acid, O[N+](=O)[O-] = CSCNS(=O)(=O)c1ccc([N+](=O)[O-])cc1 + water, O | -118.2 | -112.0 |